Computed effects of one substituent (isolated molecules, 298.15 K, machine-learned potential, ±0.5 kcal/mol):

**Bond dissociation enthalpy**

substituent: molecule; product; bond dissociation enthalpy (kcal/mol)
- cyclopropyl: c1cnnc(C2CC2)c1; [c]1ccnnc1C1CC1 + [H]; 111.0
- cyano: N#Cc1cccnn1; N#Cc1[c]ccnn1 + [H]; 112.8
- acetamido: CC(=O)Nc1cccnn1; CC(=O)Nc1[c]ccnn1 + [H]; 112.8
- fluoro: Fc1cccnn1; Fc1[c]ccnn1 + [H]; 113.1
- carboxy: O=C(O)c1cccnn1; O=C(O)c1[c]ccnn1 + [H]; 114.6

**Deprotonation enthalpy**

substituent: molecule; product; deprotonation enthalpy (kcal/mol)
- carboxy: N#Cc1nc(C(=O)O)c[nH]1; N#Cc1nc(C(=O)O)c[n-]1; 312.7
- formyl: N#Cc1nc(C=O)c[nH]1; N#Cc1nc(C=O)c[n-]1; 316.8
- carbamoyl: N#Cc1nc(C(N)=O)c[nH]1; N#Cc1nc(C(N)=O)c[n-]1; 320.1
- vinyl: C=Cc1c[nH]c(C#N)n1; C=Cc1c[n-]c(C#N)n1; 326.3
- cyclopropyl: N#Cc1nc(C2CC2)c[nH]1; N#Cc1nc(C2CC2)c[n-]1; 329.7

**Imine formation with methylamine with CN**

substituent: molecule; product; reaction enthalpy (kcal/mol)
- trifluoromethoxy: NCCC(=O)CC(O)OC(F)(F)F; CN=C(CCN)CC(O)OC(F)(F)F + O; -1.6
- H: NCCC(=O)CCO; CN=C(CCN)CCO + O; 0.1
- 4-cyanophenyl: N#Cc1ccc(C(O)CC(=O)CCN)cc1; CN=C(CCN)CC(O)c1ccc(C#N)cc1 + O; 0.2
- methylthio: CSC(O)CC(=O)CCN; CN=C(CCN)CC(O)SC + O; 0.4
- benzyl: NCCC(=O)CC(O)Cc1ccccc1; CN=C(CCN)CC(O)Cc1ccccc1 + O; 0.8